Heats of reaction, calculated (isolated molecules, 298.15 K, machine-learned potential, ±0.03 eV)

reaction: heat of reaction (eV)
- CC(C)(F)CC(=O)O + CO -> COC(=O)CC(C)(C)F + O: -0.215
- CC(C)(F)CC(=O)O + C -> CC(=O)O + CC(C)(C)F: 0.042
- CC(C)(F)CC(=O)O + ClCl -> CC(F)(CCl)CC(=O)O + Cl: -1.170
- CC(C)(F)CC(=O)O + C -> CC + CC(F)CC(=O)O: 0.321